## Electron affinities of radicals, computed (gas phase, 298.15 K, ±2 kJ/mol)

| radical | anion | electron affinity (kJ/mol) |
| --- | --- | --- |
| [CH2]C(=O)OC(O)=CC(C)=O | [CH2-]C(=O)OC(O)=CC(C)=O | 274.0 |
| CC(=O)C=C([O])OC(C)=O | CC(=O)C=C([O-])OC(C)=O | 309.7 |